Geometry, computed (gas phase, Å, at the energy minimum)

20
C8H10OS
H -1.818 1.214 0.076
C -0.591 -0.241 -1.850
C -1.061 0.306 1.868
C -0.470 -0.401 -0.362
H -1.637 -0.222 -2.156
H -0.106 -1.072 -2.360
S 0.097 1.317 -2.471
H 0.923 -2.026 -0.478
H 2.339 2.006 -2.229
H -2.264 1.734 2.247
H 2.252 0.242 -2.382
C 0.485 -1.499 1.562
C -0.224 -0.666 2.412
H 1.136 -2.255 1.977
H 1.843 1.026 -0.835
O -1.739 1.102 2.743
C 0.366 -1.371 0.179
C 1.797 1.116 -1.919
C -1.182 0.442 0.493
H -0.145 -0.753 3.485
SMILES: CSCc1cccc(O)c1

31
C12H18S
H 1.968 2.623 0.018
H -1.568 -5.658 -0.952
C -0.270 1.385 1.055
H -0.423 -5.336 0.360
H 0.355 1.825 1.836
H -0.031 -4.856 -1.314
C -1.121 1.799 -1.289
H -1.817 -0.699 0.260
H 0.125 4.081 0.977
S -1.695 -3.407 -0.342
H 2.178 0.260 1.445
C -0.824 -4.958 -0.578
H 1.565 1.294 -1.074
H -0.513 4.372 -0.644
H -2.152 1.802 -0.932
C -0.419 -2.327 0.208
H -0.876 0.790 -1.619
C 0.899 -2.717 0.432
H 1.335 2.966 -1.594
H 1.212 -3.738 0.274
C -0.553 3.698 0.213
C 1.824 -1.778 0.880
C 0.134 -0.051 0.861
H -1.567 3.723 0.616
C 1.451 -0.459 1.093
H -1.064 2.460 -2.155
H 2.843 -2.086 1.067
C 1.261 2.287 -0.743
C -0.166 2.280 -0.200
H -1.302 1.425 1.412
C -0.789 -0.997 0.430
SMILES: CSc1cccc(CC(C)(C)C)c1

25
C10H12O2S
H -2.927 1.011 -0.604
H 3.078 -0.123 0.301
H 0.261 -2.135 -1.016
O -0.946 -2.019 2.806
C 0.652 -2.283 1.087
C 2.191 0.430 0.019
C -0.099 0.470 -0.721
H -2.487 1.011 -2.332
H 1.094 3.621 -0.336
H -1.890 -1.886 2.962
S -1.471 2.856 -1.152
H 3.107 2.351 0.303
C 2.208 1.822 0.019
C -0.087 1.863 -0.716
C 0.995 -1.759 -0.305
H 1.969 -2.156 -0.591
C -2.744 1.632 -1.478
C 1.079 2.539 -0.342
H -0.988 -0.077 -0.996
O -1.697 -1.873 0.704
H -3.641 2.201 -1.709
C 1.036 -0.254 -0.350
C -0.780 -2.026 1.469
H 1.300 -1.848 1.846
H 0.789 -3.366 1.133
SMILES: CSc1cccc(CCC(=O)O)c1

22
C9H11FS
C 2.579 -1.138 -0.353
H 1.736 -0.945 -2.302
C 0.235 -0.492 -0.840
F 3.886 -1.073 -0.815
S -2.164 1.589 1.719
H -0.297 -2.246 -1.953
C -0.209 0.468 0.074
H 2.547 -0.654 0.623
H 0.063 2.160 2.450
H -3.379 -0.632 0.548
C -2.369 -0.595 0.163
H -1.137 3.435 2.714
H 0.474 1.250 0.374
C -1.931 -1.547 -0.742
C -1.506 0.426 0.578
H 1.985 0.582 -1.461
C -0.777 2.691 2.008
C -0.632 -1.502 -1.243
H 2.318 -2.190 -0.238
H -0.471 3.191 1.092
H -2.605 -2.329 -1.061
C 1.655 -0.449 -1.335
SMILES: CSc1cccc(CCF)c1

32
C15H16S
C -2.187 -0.602 -0.736
C -1.162 -2.732 0.131
C -0.554 2.124 -1.491
S 1.499 -0.487 3.055
H 2.594 3.164 -0.783
C 0.484 2.982 -1.148
C 1.785 2.498 -1.048
C 0.541 -2.695 1.839
C -0.489 -0.642 1.111
C 0.994 0.299 -1.638
H -1.083 -1.053 -2.534
H 3.044 0.767 -1.219
H -1.565 2.507 -1.567
H 1.861 1.800 3.358
H 1.252 -3.215 2.467
H -0.587 0.433 1.154
C 1.170 1.248 2.726
C -0.257 -3.400 0.953
C 0.431 -1.303 1.920
H -2.587 0.285 -0.240
H -1.775 -3.288 -0.566
C 2.037 1.153 -1.296
H -2.175 0.319 -2.685
C -1.281 -1.348 0.203
H 1.193 -0.751 -1.813
H -3.034 -1.232 -1.010
H 1.361 1.493 1.683
H -0.170 -4.476 0.898
H 0.151 1.518 2.997
C -0.314 0.771 -1.738
C -1.456 -0.165 -2.022
H 0.280 4.028 -0.963
SMILES: CSc1cccc(CCc2ccccc2)c1

30
C15H13NS
C -0.858 0.028 1.454
H 3.111 -2.447 -2.534
C 1.597 1.754 -2.511
C -3.015 1.681 0.803
H 0.527 1.581 -2.413
H 2.644 -4.042 -0.714
C -4.124 2.527 0.471
H -0.115 1.715 2.547
C 2.550 -2.132 -1.665
C -1.984 2.166 1.606
C 1.081 -1.321 0.567
H 1.339 -3.331 1.267
C 1.549 -2.626 0.473
C 2.284 -3.025 -0.641
C -1.897 -0.444 0.647
H -1.855 -1.455 0.264
H 1.992 2.200 -1.601
N -5.022 3.208 0.202
H -2.023 3.182 1.972
H 0.979 -0.338 2.465
H 0.971 0.590 -0.388
H -3.772 0.001 -0.300
C -2.970 0.369 0.323
S 2.464 0.240 -2.934
H 1.773 2.433 -3.341
C 1.350 -0.419 -0.466
C 2.081 -0.815 -1.582
C 0.308 -0.867 1.785
C -0.915 1.337 1.924
H -0.050 -1.748 2.321
SMILES: CSc1cccc(Cc2ccc(C#N)cc2)c1